Computed conformers (isolated molecules, atoms numbered as in the SMILES, hydrogens last, ±0.4 kJ/mol)

C=C(Cl)/C=C/c1ccc(C(F)(F)F)cc1

| conformer | shape | energy above the lowest (kJ/mol) |
| --- | --- | --- |
| 1 | C1-C2-C4-C5 -179°; C4-C5-C6-C7 -171°; C8-C9-C10-F11 -75° | 0.0 |
| 2 | C1-C2-C4-C5 35°; C4-C5-C6-C7 -165°; C8-C9-C10-F11 40° | 12.0 |

C=C(Cl)/C=C\c1ccc(C(F)(F)F)cc1

| conformer | shape | energy above the lowest (kJ/mol) |
| --- | --- | --- |
| 1 | C1-C2-C4-C5 50°; C4-C5-C6-C7 43°; C8-C9-C10-F11 -26° | 0.0 |
| 2 | C1-C2-C4-C5 158°; C4-C5-C6-C7 -45°; C8-C9-C10-F11 -70° | 3.0 |

C=C(Cl)/C=C/c1ccc(Cl)cc1

| conformer | shape | energy above the lowest (kJ/mol) |
| --- | --- | --- |
| 1 | C1-C2-C4-C5 -180°; C4-C5-C6-C7 -180° | 0.0 |
| 2 | C1-C2-C4-C5 -35°; C4-C5-C6-C7 -13° | 11.9 |